Conformers (computed, isolated molecules, atoms numbered as in the SMILES, hydrogens last, machine-learned potential, ±0.4 kJ/mol)

**NC[C@@H]1c2onnc2CCCCN1CC[C@@H]1CC[C@@H]2C[C@@H]2N1**

| conformer | shape | relative energy (kJ/mol) |
| --- | --- | --- |
| 1 | H23-N1-C2-C3 -78°; N1-C2-C3-C4 -172°; C12-N13-C14-C15 123°; N13-C14-C15-C16 -64°; C14-C15-C16-C17 -169°; hydrogen bond N1-H···N22 2.27 Å; hydrogen bond N22-H···N13 2.19 Å | 0.00 |
| 2 | H23-N1-C2-C3 -172°; N1-C2-C3-C4 -79°; C12-N13-C14-C15 159°; N13-C14-C15-C16 -171°; C14-C15-C16-C17 -69° | 1.45 |
| 3 | H23-N1-C2-C3 59°; N1-C2-C3-C4 -75°; C12-N13-C14-C15 173°; N13-C14-C15-C16 -58°; C14-C15-C16-C17 84° | 1.77 |
| 4 | H23-N1-C2-C3 -77°; N1-C2-C3-C4 -177°; C12-N13-C14-C15 68°; N13-C14-C15-C16 172°; C14-C15-C16-C17 -75° | 6.18 |
| 5 | H23-N1-C2-C3 82°; N1-C2-C3-C4 -58°; C12-N13-C14-C15 66°; N13-C14-C15-C16 162°; C14-C15-C16-C17 55° | 7.31 |

**COC(=O)C(=O)CCC(=O)[Si](C)(C)C**

| conformer | shape | relative energy (kJ/mol) |
| --- | --- | --- |
| 1 | C1-O2-C3-O4 -2°; O2-C3-C5-O6 19°; C3-C5-C7-C8 131°; C5-C7-C8-C9 -60°; C7-C8-C9-O10 9° | 0.00 |
| 2 | C1-O2-C3-O4 -1°; O2-C3-C5-O6 16°; C3-C5-C7-C8 154°; C5-C7-C8-C9 -64°; C7-C8-C9-O10 -2° | 0.31 |
| 3 | C1-O2-C3-O4 0°; O2-C3-C5-O6 14°; C3-C5-C7-C8 170°; C5-C7-C8-C9 -66°; C7-C8-C9-O10 -13° | 0.44 |
| 4 | C1-O2-C3-O4 0°; O2-C3-C5-O6 2°; C3-C5-C7-C8 -180°; C5-C7-C8-C9 -180°; C7-C8-C9-O10 2° | 6.80 |
| 5 | C1-O2-C3-O4 0°; O2-C3-C5-O6 -9°; C3-C5-C7-C8 77°; C5-C7-C8-C9 179°; C7-C8-C9-O10 1° | 8.70 |

**CS(=O)(=O)c1ccc2cccc(Oc3cn[nH]n3)c2c1**

| conformer | shape | relative energy (kJ/mol) |
| --- | --- | --- |
| 1 | C1-S2-C5-C6 -87°; C11-C12-O13-C14 -6°; C12-O13-C14-C15 -107° | 0.00 |
| 2 | C1-S2-C5-C6 86°; C11-C12-O13-C14 -106°; C12-O13-C14-C15 -174° | 1.02 |
| 3 | C1-S2-C5-C6 85°; C11-C12-O13-C14 107°; C12-O13-C14-C15 -17° | 3.33 |

**CC(=O)O[C@@H](CN(C)C)[C@@H]1CO1**

| conformer | shape | relative energy (kJ/mol) |
| --- | --- | --- |
| 1 | C1-C2-O4-C5 -171°; C2-O4-C5-C6 101°; O4-C5-C6-N7 -61°; C5-C6-N7-C8 164°; O4-C5-C10-C11 16° | 0.00 |
| 2 | C1-C2-O4-C5 -180°; C2-O4-C5-C6 149°; O4-C5-C6-N7 -175°; C5-C6-N7-C8 -159°; O4-C5-C10-C11 15° | 2.59 |
| 3 | C1-C2-O4-C5 178°; C2-O4-C5-C6 84°; O4-C5-C6-N7 77°; C5-C6-N7-C8 166°; O4-C5-C10-C11 148° | 3.47 |
| 4 | C1-C2-O4-C5 -170°; C2-O4-C5-C6 102°; O4-C5-C6-N7 -64°; C5-C6-N7-C8 -73°; O4-C5-C10-C11 -103° | 4.49 |
| 5 | C1-C2-O4-C5 175°; C2-O4-C5-C6 132°; O4-C5-C6-N7 -93°; C5-C6-N7-C8 -175°; O4-C5-C10-C11 138° | 9.08 |

**CC(=O)O[C@@H](CN(C)C)[C@H]1CO1**

| conformer | shape | relative energy (kJ/mol) |
| --- | --- | --- |
| 1 | C1-C2-O4-C5 -179°; C2-O4-C5-C6 83°; O4-C5-C6-N7 -158°; C5-C6-N7-C8 -158°; O4-C5-C10-C11 -152° | 0.00 |
| 2 | C1-C2-O4-C5 -176°; C2-O4-C5-C6 138°; O4-C5-C6-N7 -67°; C5-C6-N7-C8 164°; O4-C5-C10-C11 94° | 0.21 |
| 3 | C1-C2-O4-C5 -176°; C2-O4-C5-C6 105°; O4-C5-C6-N7 -62°; C5-C6-N7-C8 166°; O4-C5-C10-C11 -20° | 1.18 |
| 4 | C1-C2-O4-C5 178°; C2-O4-C5-C6 87°; O4-C5-C6-N7 -168°; C5-C6-N7-C8 -158°; O4-C5-C10-C11 -16° | 1.67 |
| 5 | C1-C2-O4-C5 -179°; C2-O4-C5-C6 147°; O4-C5-C6-N7 -84°; C5-C6-N7-C8 -69°; O4-C5-C10-C11 97° | 4.36 |